Conformers, computed (isolated molecules, atoms numbered as in the SMILES, hydrogens last, ±0.4 kJ/mol)

C[S@](=O)C[C@H](Cl)C(N)=O:

| conformer | shape | energy above the lowest (kJ/mol) |
| --- | --- | --- |
| 1 | C1-S2-C4-C5 71°; S2-C4-C5-Cl6 -130°; C4-C5-C7-N8 -73°; C5-C7-N8-H16 3°; hydrogen bond N8-H···O3 1.98 Å | 0.00 |
| 2 | C1-S2-C4-C5 159°; S2-C4-C5-Cl6 54°; C4-C5-C7-N8 127°; C5-C7-N8-H16 -170° | 0.00 |
| 3 | C1-S2-C4-C5 172°; S2-C4-C5-Cl6 36°; C4-C5-C7-N8 61°; C5-C7-N8-H16 -177°; hydrogen bond N8-H···O3 1.86 Å | 0.72 |
| 4 | C1-S2-C4-C5 81°; S2-C4-C5-Cl6 -89°; C4-C5-C7-N8 148°; C5-C7-N8-H16 178° | 1.41 |
| 5 | C1-S2-C4-C5 175°; S2-C4-C5-Cl6 -163°; C4-C5-C7-N8 -173°; C5-C7-N8-H16 -17° | 1.59 |

C[S@](=O)C[C@@H](Cl)C1CC1:

| conformer | shape | energy above the lowest (kJ/mol) |
| --- | --- | --- |
| 1 | C1-S2-C4-C5 171°; S2-C4-C5-Cl6 69°; C4-C5-C7-C8 156° | 0.00 |
| 2 | C1-S2-C4-C5 171°; S2-C4-C5-Cl6 67°; C4-C5-C7-C8 -81° | 4.77 |
| 3 | C1-S2-C4-C5 -166°; S2-C4-C5-Cl6 178°; C4-C5-C7-C8 163° | 5.38 |
| 4 | C1-S2-C4-C5 87°; S2-C4-C5-Cl6 163°; C4-C5-C7-C8 166° | 6.38 |
| 5 | C1-S2-C4-C5 179°; S2-C4-C5-Cl6 161°; C4-C5-C7-C8 -83° | 7.72 |

C[S@](=O)C[C@H](Cl)CC#N:

| conformer | shape | energy above the lowest (kJ/mol) |
| --- | --- | --- |
| 1 | C1-S2-C4-C5 167°; S2-C4-C5-Cl6 -177°; C4-C5-C7-C8 52° | 0.00 |
| 2 | C1-S2-C4-C5 78°; S2-C4-C5-Cl6 -158°; C4-C5-C7-C8 57° | 3.86 |
| 3 | C1-S2-C4-C5 68°; S2-C4-C5-Cl6 -97°; C4-C5-C7-C8 54° | 6.20 |
| 4 | C1-S2-C4-C5 67°; S2-C4-C5-Cl6 -165°; C4-C5-C7-C8 -175° | 6.78 |
| 5 | C1-S2-C4-C5 167°; S2-C4-C5-Cl6 -174°; C4-C5-C7-C8 -177° | 7.63 |

C[S@](=O)C[C@@H](Cl)CC#N:

| conformer | shape | energy above the lowest (kJ/mol) |
| --- | --- | --- |
| 1 | C1-S2-C4-C5 169°; S2-C4-C5-Cl6 159°; C4-C5-C7-C8 -58° | 0.00 |
| 2 | C1-S2-C4-C5 170°; S2-C4-C5-Cl6 69°; C4-C5-C7-C8 -54° | 0.91 |
| 3 | C1-S2-C4-C5 102°; S2-C4-C5-Cl6 170°; C4-C5-C7-C8 -53° | 2.28 |
| 4 | C1-S2-C4-C5 179°; S2-C4-C5-Cl6 166°; C4-C5-C7-C8 174° | 3.18 |
| 5 | C1-S2-C4-C5 171°; S2-C4-C5-Cl6 68°; C4-C5-C7-C8 177° | 7.15 |

C[S@](=O)C[C@@H](Cl)OC(F)(F)F:

| conformer | shape | energy above the lowest (kJ/mol) |
| --- | --- | --- |
| 1 | C1-S2-C4-C5 168°; S2-C4-C5-Cl6 65°; C4-C5-O7-C8 145°; C5-O7-C8-F9 57° | 0.00 |
| 2 | C1-S2-C4-C5 74°; S2-C4-C5-Cl6 156°; C4-C5-O7-C8 153°; C5-O7-C8-F9 -179° | 1.10 |
| 3 | C1-S2-C4-C5 -63°; S2-C4-C5-Cl6 -177°; C4-C5-O7-C8 149°; C5-O7-C8-F9 59° | 7.47 |
| 4 | C1-S2-C4-C5 167°; S2-C4-C5-Cl6 67°; C4-C5-O7-C8 -43°; C5-O7-C8-F9 -166° | 9.19 |
| 5 | C1-S2-C4-C5 -175°; S2-C4-C5-Cl6 167°; C4-C5-O7-C8 146°; C5-O7-C8-F9 -179° | 10.01 |

C[S@](=O)C[C@H]([SiH3])Cl:

| conformer | shape | energy above the lowest (kJ/mol) |
| --- | --- | --- |
| 1 | C1-S2-C4-C5 169°; S2-C4-C5-Si6 -171° | 0.00 |
| 2 | C1-S2-C4-C5 69°; S2-C4-C5-Si6 36° | 3.27 |
| 3 | C1-S2-C4-C5 177°; S2-C4-C5-Si6 -62° | 4.64 |
| 4 | C1-S2-C4-C5 -101°; S2-C4-C5-Si6 -173° | 8.51 |
| 5 | C1-S2-C4-C5 -63°; S2-C4-C5-Si6 -54° | 11.70 |